Reaction thermochemistry, calculated (gas phase, 298.15 K, from a machine-learned potential, ±2 kJ/mol)

reaction                             type                                heat of reaction (kJ/mol)  Gibbs energy of reaction (kJ/mol)
CPCC#N + ClCl → CPC(Cl)C#N + Cl      chlorination of a saturated carbon  -91.6                      -89.7
CPCC#N + ClCl → N#CCPCCl + Cl        chlorination of a saturated carbon  -105.3                     -102.8
CPCC(=O)O + CO → COC(=O)CPC + O      esterification with methanol        -20.8                      -15.8
CPCC(=O)O + ClCl → O=C(O)CPCCl + Cl  chlorination of a saturated carbon  -102.7                     -100.0